Calculated positions (Å) and forces (eV/Å, ±0.009), distorted molecules. Atoms in the order of the SMILES, hydrogens last

C[C@@H](O)/C=C/C(=O)c1ccc(N)cc1

Energy above the relaxed shape: 0.672 eV

C1: at (-2.480, -1.776, -3.652); force (3.322, 0.495, -3.285)
C2: at (-1.717, -0.485, -3.286); force (-1.021, -0.358, 0.517)
O3: at (-2.658, 0.378, -2.621); force (3.128, -0.266, 1.964)
C4: at (-0.538, -0.790, -2.391); force (-1.051, 0.813, -0.420)
C5: at (-0.404, -0.290, -1.167); force (0.235, -0.232, 0.697)
C6: at (0.797, -0.682, -0.361); force (1.280, -0.357, 0.227)
O7: at (1.603, -1.532, -0.760); force (-1.041, 0.698, 0.138)
C8: at (1.076, 0.007, 0.951); force (-2.659, 1.064, -2.281)
C9: at (2.059, -0.427, 1.759); force (2.352, -3.255, -0.537)
C10: at (2.377, 0.142, 2.933); force (-0.694, 2.043, 2.111)
C11: at (1.645, 1.285, 3.410); force (-0.550, -2.031, -3.378)
N12: at (1.972, 1.911, 4.540); force (-0.017, 0.986, 3.052)
C13: at (0.604, 1.741, 2.564); force (0.513, -0.064, -0.111)
C14: at (0.328, 1.128, 1.330); force (0.396, 0.200, 1.187)
H15: at (-1.702, -2.418, -4.223); force (-1.393, 0.661, 0.848)
H16: at (-3.265, -1.553, -4.358); force (-0.313, 0.080, -0.178)
H17: at (-2.845, -2.313, -2.858); force (-0.700, -0.975, 2.042)
H18: at (-1.341, 0.025, -4.189); force (-0.121, -0.304, 0.129)
H19: at (-3.381, 0.490, -3.162); force (-2.305, 0.296, -1.845)
H20: at (0.236, -1.398, -2.811); force (0.283, -0.342, -0.107)
H21: at (-1.179, 0.341, -0.736); force (0.257, -0.192, -0.194)
H22: at (2.623, -1.349, 1.423); force (-0.683, 1.234, 0.402)
H23: at (3.128, -0.244, 3.588); force (0.499, -0.313, 0.083)
H24: at (1.213, 2.472, 4.945); force (0.704, -0.347, -0.312)
H25: at (2.419, 1.340, 5.271); force (-0.291, 0.480, -0.761)
H26: at (0.072, 2.633, 2.857); force (-0.215, 0.076, 0.017)
H27: at (-0.461, 1.544, 0.720); force (0.088, -0.090, -0.005)

COC[C@@H]1C(=O)OC[C@H]1OC(C)=O

Energy above the relaxed shape: 2.247 eV

C1: at (-1.292, 3.317, 0.530); force (-1.114, -0.068, 0.218)
O2: at (-1.084, 1.985, 0.024); force (-2.221, 1.690, 1.416)
C3: at (0.247, 1.712, -0.079); force (1.565, 1.440, 1.427)
C4: at (0.397, 0.383, -0.631); force (-1.619, -1.195, -1.962)
C5: at (-0.329, 0.343, -2.058); force (-2.295, -5.364, 11.433)
O6: at (-0.033, 0.794, -3.001); force (4.093, 6.140, -11.095)
O7: at (-1.383, -0.464, -1.984); force (-1.547, -1.806, 0.424)
C8: at (-1.644, -0.975, -0.659); force (-0.597, 3.699, 0.076)
C9: at (-0.323, -0.677, 0.131); force (-2.799, -1.529, 1.298)
O10: at (0.325, -1.979, 0.182); force (-4.781, 0.622, -3.643)
C11: at (1.324, -2.004, 0.892); force (6.156, -1.177, 2.263)
C12: at (2.080, -3.289, 0.858); force (-3.132, -3.699, -1.974)
O13: at (1.758, -1.075, 1.507); force (0.350, 1.769, 1.265)
H14: at (-0.986, 4.103, -0.130); force (0.609, 0.101, -0.885)
H15: at (-2.344, 3.531, 0.705); force (-0.294, -0.705, -0.373)
H16: at (-0.873, 3.567, 1.495); force (0.790, -0.735, 0.332)
H17: at (0.659, 2.472, -0.691); force (0.909, 0.561, -1.252)
H18: at (0.810, 1.854, 0.865); force (-0.477, -0.471, 0.066)
H19: at (1.394, 0.142, -0.818); force (1.655, -0.360, -0.102)
H20: at (-2.496, -0.282, -0.290); force (1.392, -1.272, -0.109)
H21: at (-2.011, -1.977, -0.693); force (0.328, -0.658, -0.087)
H22: at (-0.638, -0.440, 1.175); force (0.709, 0.164, -0.818)
H23: at (1.335, -4.063, 1.338); force (1.598, 1.150, -0.639)
H24: at (2.223, -3.749, -0.203); force (-0.509, 1.170, 1.562)
H25: at (3.018, -3.356, 1.304); force (1.225, 0.536, 1.160)